Conformers (calculated, isolated molecules, atoms numbered as in the SMILES, hydrogens last, ±0.1 kcal/mol)

**CC(=O)[C@@H]1C[C@H]([C@@H](O)n2ncnc2O)C[C@@H](F)N1**

| conformer | shape | ΔE (kcal/mol) |
| --- | --- | --- |
| 1 | C1-C2-C4-C5 -81°; C5-C6-C7-O8 177°; C6-C7-O8-H27 79°; C6-C7-N9-N10 -81°; N12-C13-O14-H29 -3°; C2 on C4 equatorial; C7 on C6 equatorial; F17 on C16 axial | 0.00 |
| 2 | C1-C2-C4-C5 164°; C5-C6-C7-O8 62°; C6-C7-O8-H27 -164°; C6-C7-N9-N10 -46°; N12-C13-O14-H29 0° | 2.00 |
| 3 | C1-C2-C4-C5 159°; C5-C6-C7-O8 64°; C6-C7-O8-H27 -163°; C6-C7-N9-N10 137°; N12-C13-O14-H29 2° | 2.31 |
| 4 | C1-C2-C4-C5 174°; C5-C6-C7-O8 62°; C6-C7-O8-H27 -172°; C6-C7-N9-N10 142°; N12-C13-O14-H29 0°; C2 on C4 equatorial; C7 on C6 equatorial; F17 on C16 axial | 2.42 |
| 5 | C1-C2-C4-C5 -146°; C5-C6-C7-O8 63°; C6-C7-O8-H27 -166°; C6-C7-N9-N10 97°; N12-C13-O14-H29 166°; C2 on C4 equatorial; C7 on C6 equatorial; F17 on C16 axial; hydrogen bond O14-H···O8 2.03 Å | 3.39 |

**C1CC[C@@H]2[C@@H](C1)CO[C@H]1CCCC[C@@H]21**

| conformer | shape | ΔE (kcal/mol) |
| --- | --- | --- |
| 1 | differs in other angles | 0.00 |
| 2 | differs in other angles | 2.03 |
| 3 | differs in other angles | 5.70 |

**C=CCOCc1ccc(OC)cc1**

| conformer | shape | ΔE (kcal/mol) |
| --- | --- | --- |
| 1 | C1-C2-C3-O4 123°; C2-C3-O4-C5 -67°; C3-O4-C5-C6 -64°; O4-C5-C6-C7 127°; C8-C9-O10-C11 2° | 0.00 |
| 2 | C1-C2-C3-O4 2°; C2-C3-O4-C5 -178°; C3-O4-C5-C6 69°; O4-C5-C6-C7 46°; C8-C9-O10-C11 179° | 0.48 |
| 3 | C1-C2-C3-O4 -2°; C2-C3-O4-C5 177°; C3-O4-C5-C6 -69°; O4-C5-C6-C7 135°; C8-C9-O10-C11 179° | 0.58 |
| 4 | C1-C2-C3-O4 125°; C2-C3-O4-C5 178°; C3-O4-C5-C6 68°; O4-C5-C6-C7 47°; C8-C9-O10-C11 179° | 0.71 |
| 5 | C1-C2-C3-O4 125°; C2-C3-O4-C5 177°; C3-O4-C5-C6 67°; O4-C5-C6-C7 -133°; C8-C9-O10-C11 -180° | 0.83 |

**C/C(=N/c1nccs1)[C@@H]1C[C@@H](F)[C@@](Cl)(S(C)(=O)=O)[C@@H](C)N1**

| conformer | shape | ΔE (kcal/mol) |
| --- | --- | --- |
| 1 | C2-N3-C4-N5 45°; C1-C2-C9-C10 85°; C11-C13-S15-C16 53°; C2 on C9 equatorial; F12 on C11 axial; Cl14 on C13 axial; S15 on C13 equatorial; C20 on C19 axial | 0.00 |
| 2 | C2-N3-C4-N5 53°; C1-C2-C9-C10 -132°; C11-C13-S15-C16 -62°; C2 on C9 equatorial; F12 on C11 axial; Cl14 on C13 axial; S15 on C13 equatorial; C20 on C19 axial; hydrogen bond N21-H···N5 2.13 Å | 0.19 |
| 3 | C2-N3-C4-N5 47°; C1-C2-C9-C10 84°; C11-C13-S15-C16 -170°; C2 on C9 equatorial; F12 on C11 axial; Cl14 on C13 axial; S15 on C13 equatorial; C20 on C19 axial | 0.82 |
| 4 | C2-N3-C4-N5 57°; C1-C2-C9-C10 20°; C11-C13-S15-C16 54°; C2 on C9 equatorial; F12 on C11 axial; Cl14 on C13 axial; S15 on C13 equatorial; C20 on C19 axial | 2.33 |

**C/C(=N/c1nccs1)[C@@H]1C[C@@H](F)[C@](Cl)(S(C)(=O)=O)[C@@H](C)N1**

| conformer | shape | ΔE (kcal/mol) |
| --- | --- | --- |
| 1 | C2-N3-C4-N5 46°; C1-C2-C9-C10 84°; C11-C13-S15-C16 162°; C2 on C9 equatorial; F12 on C11 axial; Cl14 on C13 equatorial; S15 on C13 axial; C20 on C19 axial; hydrogen bond N21-H···O18 2.09 Å | 0.00 |
| 2 | C2-N3-C4-N5 -55°; C1-C2-C9-C10 99°; C11-C13-S15-C16 161°; C2 on C9 equatorial; F12 on C11 axial; Cl14 on C13 equatorial; S15 on C13 axial; C20 on C19 axial; hydrogen bond N21-H···O18 2.09 Å | 1.15 |
| 3 | C2-N3-C4-N5 54°; C1-C2-C9-C10 -136°; C11-C13-S15-C16 159°; C2 on C9 equatorial; F12 on C11 axial; Cl14 on C13 equatorial; S15 on C13 axial; C20 on C19 axial; hydrogen bond N21-H···N5 2.25 Å; hydrogen bond N21-H···O18 2.27 Å | 2.01 |
| 4 | C2-N3-C4-N5 64°; C1-C2-C9-C10 41°; C11-C13-S15-C16 162°; C2 on C9 equatorial; F12 on C11 axial; Cl14 on C13 equatorial; S15 on C13 axial; C20 on C19 axial; hydrogen bond N21-H···O17 2.10 Å | 2.32 |

**C/C(=N/c1nccs1)[C@@H]1C[C@H](F)[C@@](Cl)(S(C)(=O)=O)[C@H](C)N1**

| conformer | shape | ΔE (kcal/mol) |
| --- | --- | --- |
| 1 | C2-N3-C4-N5 -53°; C1-C2-C9-C10 33°; C11-C13-S15-C16 -61°; C2 on C9 equatorial; F12 on C11 equatorial; Cl14 on C13 axial; S15 on C13 equatorial; C20 on C19 equatorial; hydrogen bond N21-H···N5 2.29 Å | 0.00 |
| 2 | C2-N3-C4-N5 -49°; C1-C2-C9-C10 33°; C11-C13-S15-C16 -62°; C2 on C9 equatorial; F12 on C11 equatorial; Cl14 on C13 axial; S15 on C13 equatorial; C20 on C19 equatorial; hydrogen bond N21-H···N5 2.29 Å | 0.00 |
| 3 | C2-N3-C4-N5 43°; C1-C2-C9-C10 83°; C11-C13-S15-C16 -61°; C2 on C9 equatorial; F12 on C11 equatorial; Cl14 on C13 axial; S15 on C13 equatorial; C20 on C19 equatorial | 1.18 |
| 4 | C2-N3-C4-N5 -53°; C1-C2-C9-C10 32°; C11-C13-S15-C16 -153°; C2 on C9 equatorial; F12 on C11 equatorial; Cl14 on C13 axial; S15 on C13 equatorial; C20 on C19 equatorial; hydrogen bond N21-H···N5 2.28 Å | 4.09 |
| 5 | C2-N3-C4-N5 93°; C1-C2-C9-C10 -82°; C11-C13-S15-C16 -62°; C2 on C9 equatorial; F12 on C11 equatorial; Cl14 on C13 axial; S15 on C13 equatorial; C20 on C19 equatorial | 4.30 |